# Conformers of CP(C)[N@]1C[C@@H]1C(=O)c1ccc(N)c(O)c1CO, calculated (gas phase, atoms numbered as in the SMILES, hydrogens last, ±0.1 kcal/mol)

conformer: shape | energy above the lowest (kcal/mol)
1: C1-P2-N4-C5 174°; C5-C6-C7-O8 37°; C6-C7-C9-C10 -40°; C11-C12-N13-H30 26°; C12-C14-O15-H32 153°; hydrogen bond O15-H···O18 1.86 Å | 0.00
2: C1-P2-N4-C5 174°; C5-C6-C7-O8 34°; C6-C7-C9-C10 -28°; C11-C12-N13-H30 -164°; C12-C14-O15-H32 167°; hydrogen bond O15-H···O18 1.71 Å | 1.94
3: C1-P2-N4-C5 -85°; C5-C6-C7-O8 36°; C6-C7-C9-C10 -27°; C11-C12-N13-H30 -25°; C12-C14-O15-H32 -159°; hydrogen bond O18-H···O8 2.14 Å | 1.95
4: C1-P2-N4-C5 175°; C5-C6-C7-O8 36°; C6-C7-C9-C10 -27°; C11-C12-N13-H30 164°; C12-C14-O15-H32 -158°; hydrogen bond O18-H···O8 2.16 Å | 2.09